## Calculated electron affinities of radicals (isolated molecules, 298.15 K, ±0.6 kcal/mol)

| radical | anion | electron affinity (kcal/mol) |
| --- | --- | --- |
| C#Cc1cc(OC([CH2])=O)nc(C#C)n1 | C#Cc1cc(OC([CH2-])=O)nc(C#C)n1 | 64.4 |
| C#Cc1cc([S])nc(C(C)C)n1 | C#Cc1cc([S-])nc(C(C)C)n1 | 74.8 |
| [C]#Cc1cc(S)nc(C(C)C)n1 | [C-]#Cc1cc(S)nc(C(C)C)n1 | 87.5 |
| [C]#Cc1nc(C#C)cc(OC(C)=O)n1 | [C-]#Cc1nc(C#C)cc(OC(C)=O)n1 | 88.0 |
| [C]#Cc1cc(OC(C)=O)nc(C#C)n1 | [C-]#Cc1cc(OC(C)=O)nc(C#C)n1 | 91.8 |